**Isomers (calculated, isolated molecules, 298.15 K)**

C17H18O (±0.3 kcal/mol):

isomer: enthalpy above the lowest of these (kcal/mol)
Cc1ccc([C@@H]2CC[C@H]2Oc2ccccc2)cc1: 0.0
Cc1ccc([C@@H]2CC[C@@H]2Oc2ccccc2)cc1: 2.1

C4H6O (±0.2 kcal/mol):

C=C(C)C=O: 0.0
CCC=C=O: 5.0

C10H20S (±0.2 kcal/mol):

CC(C)(C)[C@@H]1CCC[C@H](S)C1: 0.0
CC(C)(C)[C@@H]1CCC[C@@H](S)C1: 1.3

C4H5N3O5S (±0.6 kcal/mol):

Nc1nc(S(=O)(=O)CC(=O)O)no1: 0.0
COC(=O)c1nonc1S(N)(=O)=O: 36.5
CS(=O)(=O)COC(=O)c1nnon1: 47.8

C13H15FO2 (±0.3 kcal/mol):

COc1ccc([C@@H]2CC[C@@H](CF)C2=O)cc1: 0.0
COc1ccc([C@@H]2CC[C@H](CF)C2=O)cc1: 0.1

C11H10ClFO2 (±0.2 kcal/mol):

O=C(/C=C/[C@@H](O)CCl)c1ccc(F)cc1: 0.0
O=C(/C=C\[C@@H](O)CCl)c1ccc(F)cc1: 0.5

C5H7BrO2 (±0.18 kcal/mol):

C/C(Br)=C/CC(=O)O: 0.0
C/C(Br)=C\CC(=O)O: 2.4

C13H9BrN2 (±0.7 kcal/mol):

Brc1ccc2nc(-c3ccccc3)[nH]c2c1: 0.0
Brc1nc2ccc(-c3ccccc3)cc2[nH]1: 4.9